Geometry and vibrations (computed, isolated molecules, Å, at the energy minimum):

CC(=O)c1cccc(C(=O)CC(C)(C)C)c1, C14H18O2

Frequencies (harmonic, cm-1): 21, 40, 54, 84, 124, 136, 172, 174, 177, 207, 227, 258, 282, 284, 325, 338, 365, 393, 403, 417, 433, 445, 460, 512, 564, 603, 640, 664, 702, 736, 788, 813, 850, 909, 943, 951, 955, 956, 964, 965, 969, 1015, 1016, 1044, 1049, 1065, 1066, 1104, 1110, 1186, 1190, 1200, 1257, 1294, 1304, 1321, 1324, 1347, 1386, 1399, 1400, 1401, 1427, 1450, 1462, 1477, 1485, 1487, 1493, 1499, 1510, 1517, 1518, 1531, 1631, 1646, 1744, 1748, 3008, 3021, 3026, 3030, 3048, 3048, 3093, 3095, 3097, 3105, 3118, 3140, 3142, 3168, 3192, 3207, 3212, 3214
Zero-point energy: 180.7 kcal/mol
Entropy at 298.15 K (vibrations below 60 cm^-1 counted as 60): 536.9 J/(mol K)
Rotational constants (GHz): 1.273, 0.231, 0.205

34
CC(=O)c1cccc(C(=O)CC(C)(C)C)c1 C14H18O2
C -0.514 4.801 -1.163
C -1.820 4.250 -0.651
O -2.808 4.951 -0.563
C -1.877 2.809 -0.249
C -3.090 2.294 0.220
C -3.180 0.966 0.602
C -2.063 0.137 0.522
C -0.849 0.638 0.056
C 0.393 -0.198 -0.056
O 1.418 0.303 -0.474
C 0.297 -1.648 0.367
C 1.557 -2.514 0.258
C 1.176 -3.914 0.742
C 2.033 -2.608 -1.191
C 2.673 -1.973 1.150
C -0.766 1.979 -0.328
H 0.268 4.690 -0.411
H -0.647 5.850 -1.404
H -0.193 4.255 -2.050
H -3.943 2.955 0.275
H -4.118 0.570 0.965
H -2.149 -0.896 0.825
H -0.505 -2.104 -0.223
H -0.059 -1.658 1.403
H 0.381 -4.340 0.127
H 0.830 -3.892 1.777
H 2.037 -4.581 0.689
H 1.235 -2.978 -1.837
H 2.361 -1.641 -1.562
H 2.868 -3.307 -1.262
H 3.528 -2.650 1.126
H 3.001 -0.991 0.819
H 2.337 -1.897 2.186
H 0.188 2.339 -0.686

Cc1ccc([C@@H]2CC[C@@H]2c2ccccc2)cc1, C17H18

Frequencies (harmonic, cm-1): 26, 37, 44, 51, 98, 102, 174, 206, 245, 290, 313, 353, 370, 410, 412, 423, 487, 514, 522, 619, 629, 648, 671, 707, 711, 743, 751, 778, 821, 833, 850, 855, 901, 909, 925, 949, 961, 981, 985, 985, 1003, 1006, 1017, 1026, 1040, 1052, 1054, 1064, 1082, 1109, 1138, 1171, 1180, 1202, 1206, 1224, 1229, 1241, 1246, 1254, 1270, 1273, 1321, 1324, 1340, 1350, 1373, 1397, 1417, 1442, 1486, 1491, 1496, 1502, 1511, 1535, 1556, 1620, 1630, 1653, 1665, 3037, 3050, 3066, 3071, 3076, 3103, 3119, 3125, 3132, 3163, 3165, 3167, 3179, 3180, 3188, 3192, 3197, 3206
Zero-point energy: 188.6 kcal/mol
Entropy at 298.15 K (vibrations below 60 cm^-1 counted as 60): 508.4 J/(mol K)
Rotational constants (GHz): 0.617, 0.428, 0.301

35
Cc1ccc([C@@H]2CC[C@@H]2c2ccccc2)cc1 C17H18
C -0.122 3.823 2.127
C -0.542 2.591 1.376
C -0.385 2.508 -0.008
C -0.794 1.383 -0.707
C -1.377 0.293 -0.052
C -1.725 -0.926 -0.856
C -2.482 -2.051 -0.116
C -1.130 -2.730 0.185
C -0.527 -1.947 -1.000
C 0.884 -1.449 -0.993
C 1.525 -1.045 0.180
C 2.818 -0.534 0.144
C 3.492 -0.412 -1.066
C 2.866 -0.811 -2.242
C 1.575 -1.327 -2.200
C -1.536 0.379 1.330
C -1.123 1.510 2.031
H 0.771 4.263 1.688
H 0.086 3.595 3.171
H -0.908 4.580 2.103
H 0.070 3.333 -0.542
H -0.648 1.337 -1.779
H -2.150 -0.613 -1.809
H -3.066 -2.639 -0.822
H -3.121 -1.772 0.719
H -0.722 -2.391 1.135
H -1.075 -3.816 0.143
H -0.698 -2.513 -1.918
H 1.012 -1.117 1.128
H 3.297 -0.227 1.063
H 4.495 -0.011 -1.093
H 3.381 -0.727 -3.188
H 1.094 -1.642 -3.117
H -1.979 -0.441 1.878
H -1.257 1.547 3.104